Enthalpies of homolysis of CC(C)(Cl)CCO (calculated, gas phase, 298.15 K, ±1.8 kJ/mol)

bond,radicals formed,enthalpy of homolysis (kJ/mol)
C-Cl,C[C](C)CCO + chlorine atom ([Cl]),355.7
C-C,[CH2]C(C)(C)Cl + [CH2]O,357.8
C-C,methyl radical ([CH3]) + C[C](Cl)CCO,361.7
C-C,C[C](C)Cl + [CH2]CO,362.4
C-H,CC(C)(Cl)C[CH]O + hydrogen atom ([H]),389.0
C-O,[CH2]CC(C)(C)Cl + hydroxyl radical ([OH]),391.0
C-H,CC(C)(Cl)[CH]CO + hydrogen atom ([H]),411.0
C-H,[CH2]C(C)(Cl)CCO + hydrogen atom ([H]),424.9
O-H,CC(C)(Cl)CC[O] + hydrogen atom ([H]),437.6